Calculated conformers (isolated molecules, atoms numbered as in the SMILES, hydrogens last, ±0.4 kJ/mol)

**CC(C)COC(=O)/C=C\CF**

| conformer | shape | ΔE (kJ/mol) |
| --- | --- | --- |
| 1 | C1-C2-C4-O5 59°; C2-C4-O5-C6 83°; C4-O5-C6-O7 1°; O5-C6-C8-C9 178°; C8-C9-C10-F11 -176° | 0.00 |
| 2 | C1-C2-C4-O5 177°; C2-C4-O5-C6 -85°; C4-O5-C6-O7 -1°; O5-C6-C8-C9 178°; C8-C9-C10-F11 -179° | 0.04 |
| 3 | C1-C2-C4-O5 -175°; C2-C4-O5-C6 -179°; C4-O5-C6-O7 0°; O5-C6-C8-C9 -180°; C8-C9-C10-F11 180° | 0.08 |
| 4 | C1-C2-C4-O5 -62°; C2-C4-O5-C6 179°; C4-O5-C6-O7 0°; O5-C6-C8-C9 179°; C8-C9-C10-F11 -178° | 1.36 |
| 5 | C1-C2-C4-O5 174°; C2-C4-O5-C6 107°; C4-O5-C6-O7 1°; O5-C6-C8-C9 -180°; C8-C9-C10-F11 180° | 1.77 |

**CC(=O)[C@@H]1C=C[C@H]([S@](C)=O)C=C1**

| conformer | shape | ΔE (kJ/mol) |
| --- | --- | --- |
| 1 | C1-C2-C4-C5 -158°; C6-C7-S8-C9 -71° | 0.00 |
| 2 | C1-C2-C4-C5 100°; C6-C7-S8-C9 57° | 2.11 |
| 3 | C1-C2-C4-C5 26°; C6-C7-S8-C9 59° | 2.55 |
| 4 | C1-C2-C4-C5 -79°; C6-C7-S8-C9 -69° | 2.64 |
| 5 | C1-C2-C4-C5 70°; C6-C7-S8-C9 -68° | 4.53 |

**CC(=O)[C@@H]1C=C[C@@H]([S@](C)=O)C=C1**

| conformer | shape | ΔE (kJ/mol) |
| --- | --- | --- |
| 1 | C1-C2-C4-C5 47°; C6-C7-S8-C9 59° | 0.00 |
| 2 | C1-C2-C4-C5 -72°; C6-C7-S8-C9 59° | 4.07 |
| 3 | C1-C2-C4-C5 79°; C6-C7-S8-C9 -65° | 5.99 |
| 4 | C1-C2-C4-C5 -163°; C6-C7-S8-C9 -64° | 8.23 |
| 5 | C1-C2-C4-C5 78°; C6-C7-S8-C9 -179° | 9.98 |

**CC[C@H]1CCC[C@H]1C1CC1**

| conformer | shape | ΔE (kJ/mol) |
| --- | --- | --- |
| 1 | C1-C2-C3-C4 63°; C6-C7-C8-C9 -83° | 0.00 |
| 2 | C1-C2-C3-C4 171°; C6-C7-C8-C9 -149° | 0.18 |
| 3 | C1-C2-C3-C4 179°; C6-C7-C8-C9 -48° | 4.16 |
| 4 | C1-C2-C3-C4 68°; C6-C7-C8-C9 -47° | 5.26 |
| 5 | C1-C2-C3-C4 -54°; C6-C7-C8-C9 -88° | 9.29 |

**C=C(C)C=C=CCS**

| conformer | shape | ΔE (kJ/mol) |
| --- | --- | --- |
| 1 | C1-C2-C4-C5 -178°; C5-C6-C7-S8 117°; C6-C7-S8-H18 -58° | 0.00 |
| 2 | C1-C2-C4-C5 -180°; C5-C6-C7-S8 -110°; C6-C7-S8-H18 -64° | 3.64 |
| 3 | C1-C2-C4-C5 -180°; C5-C6-C7-S8 -111°; C6-C7-S8-H18 -166° | 4.41 |
| 4 | C1-C2-C4-C5 180°; C5-C6-C7-S8 -115°; C6-C7-S8-H18 -67° | 4.89 |
| 5 | C1-C2-C4-C5 1°; C5-C6-C7-S8 117°; C6-C7-S8-H18 -58° | 13.16 |

**CS(=O)(=O)C[C@H](O)c1ccc(N)cc1**

| conformer | shape | ΔE (kJ/mol) |
| --- | --- | --- |
| 1 | C1-S2-C5-C6 82°; S2-C5-C6-O7 65°; C5-C6-O7-H21 -50°; C5-C6-C8-C9 110°; C10-C11-N12-H24 156°; hydrogen bond O7-H···O4 1.94 Å | 0.00 |
| 2 | C1-S2-C5-C6 167°; S2-C5-C6-O7 -73°; C5-C6-O7-H21 55°; C5-C6-C8-C9 -87°; C10-C11-N12-H24 -27°; hydrogen bond O7-H···O4 2.01 Å | 1.97 |
| 3 | C1-S2-C5-C6 -73°; S2-C5-C6-O7 -68°; C5-C6-O7-H21 51°; C5-C6-C8-C9 -93°; C10-C11-N12-H24 -26°; hydrogen bond O7-H···O3 1.97 Å | 2.38 |
| 4 | C1-S2-C5-C6 75°; S2-C5-C6-O7 -69°; C5-C6-O7-H21 -174°; C5-C6-C8-C9 -105°; C10-C11-N12-H24 157° | 3.07 |
| 5 | C1-S2-C5-C6 -83°; S2-C5-C6-O7 -173°; C5-C6-O7-H21 -176°; C5-C6-C8-C9 -108°; C10-C11-N12-H24 -157° | 4.54 |